# Electron affinities of radicals (calculated, isolated molecules, 298.15 K, machine-learned potential, ±1.9 kJ/mol)

radical,anion,electron affinity (kJ/mol)
N#C[C]1NCCCS1,N#C[C-]1NCCCS1,142
[O]CC1CCN(Cl)C1,[O-]CC1CCN(Cl)C1,221
[NH]c1n[nH]c(O)n1,[NH-]c1n[nH]c(O)n1,159
NC1=N[N]C(O)=N1,Nc1n[n-]c(O)n1,231